**Reaction enthalpies from bond strengths (calculated, isolated molecules, 298.15 K, bond dissociation enthalpies in kcal/mol, from a machine-learned potential, ±0.5 kcal/mol)**

C=CCSCC(F)(F)F + F → C=CCF + FC(F)(F)CS: ΔH 12.9 kcal/mol
  broken: C-S in C=CCSCC(F)(F)F 61.8, F-H in F 136.3
  formed: C-F in C=CCF 97.3, S-H in FC(F)(F)CS 87.9

FCCN=CCCl + F → FCF + CN=CCCl: ΔH 8.3 kcal/mol
  broken: C-C in FCCN=CCCl 80.3, F-H in F 136.3
  formed: C-F in FCF 119.6, C-H in CN=CCCl 88.7